Conformers (computed, isolated molecules, atoms numbered as in the SMILES, hydrogens last, ±0.4 kJ/mol)

Fc1ccc([C@H]2C[N@]2[C@@H]2CO2)cc1:

conformer: shape | ΔE (kJ/mol)
- 1: C4-C5-C6-C7 125°; C7-N8-C9-C10 172° | 0.0
- 2: C4-C5-C6-C7 -53°; C7-N8-C9-C10 -63° | 7.0

Fc1ccc(N2C[C@H]2C2CCC2)cc1:

- 1: C4-C5-N6-C7 131°; C7-C8-C9-C10 31° | 0.0
- 2: C4-C5-N6-C7 129°; C7-C8-C9-C10 157° | 3.0
- 3: C4-C5-N6-C7 133°; C7-C8-C9-C10 48° | 3.9
- 4: C4-C5-N6-C7 -55°; C7-C8-C9-C10 -76° | 6.2
- 5: C4-C5-N6-C7 127°; C7-C8-C9-C10 -102° | 6.4

Fc1ccc(N2C[C@H]2[C@H]2CO2)cc1:

- 1: C4-C5-N6-C7 135°; C7-C8-C9-C10 67° | 0.0
- 2: C4-C5-N6-C7 127°; C7-C8-C9-C10 -175° | 3.5
- 3: C4-C5-N6-C7 -140°; C7-C8-C9-C10 -179° | 9.7
- 4: C4-C5-N6-C7 44°; C7-C8-C9-C10 -58° | 10.3
- 5: C4-C5-N6-C7 -140°; C7-C8-C9-C10 -172° | 15.0